Computed heats of reaction (gas phase, 298.15 K, ±1.8 to 4 kJ/mol)

reaction,type,reaction enthalpy (kJ/mol),Gibbs energy of reaction (kJ/mol),log10 K
FC(F)(F)COCCc1ccccc1 + O[N+](=O)[O-] ⇌ O=[N+]([O-])c1cccc(CCOCC(F)(F)F)c1 + O,nitration of the aromatic ring with nitric acid,-129.4,-119.8,21.0
FC(F)(F)COCCc1ccccc1 + C ⇌ CCOCC(F)(F)F + Cc1ccccc1,exchange of groups with methane,10.8,-3.1,0.5
FC(F)(F)COCCl + C ⇌ CCOCCl + FC(F)F,exchange of groups with methane,16.3,8.4,-1.5
FC(F)(F)COCCl + ClCl ⇌ FC(F)(F)C(Cl)OCCl + Cl,chlorination of a saturated carbon,-116.3,-112.8,19.8
FC(F)(F)OCOCC1CC1 + C ⇌ CC1CC1 + COCOC(F)(F)F,exchange of groups with methane,25.4,14.6,-2.6
FC(F)(F)OCOCC1CC1 + ClCl ⇌ FC(F)(F)OCOCC1CC1Cl + Cl,chlorination of a saturated carbon,-115.3,-112.1,19.6
FC(F)(F)OCOCc1ccc(C(F)(F)F)cc1 + ClCl ⇌ FC(F)(F)OCOCc1ccc(C(F)(F)F)c(Cl)c1 + Cl,chlorination of the aromatic ring,-109.6,-106.1,18.6
FC(F)(F)OCOCc1ccc(C(F)(F)F)cc1 + C ⇌ Cc1ccc(COCOC(F)(F)F)cc1 + FC(F)F,exchange of groups with methane,17.7,6.6,-1.2
FC(F)(F)c1ccc(COCC2CCC2)cc1 + ClCl ⇌ FC(F)(F)c1ccc(COCC2CCC2)c(Cl)c1 + Cl,chlorination of the aromatic ring,-122.3,-119.8,21.0
FC(F)(F)c1ccc(COCC2CCC2)cc1 + O[N+](=O)[O-] ⇌ O=[N+]([O-])c1cc(COCC2CCC2)ccc1C(F)(F)F + O,nitration of the aromatic ring with nitric acid,-93.4,-84.4,14.8
FC(F)(F)c1ccc(COCCl)cc1 + C ⇌ Cc1ccc(COCCl)cc1 + FC(F)F,exchange of groups with methane,19.9,9.1,-1.6
FC(F)(F)c1ccc(COCCl)cc1 + C ⇌ COCCl + Cc1ccc(C(F)(F)F)cc1,exchange of groups with methane,16.5,2.1,-0.4
FC(F)COCCl + C ⇌ CC(F)F + COCCl,exchange of groups with methane,4.3,-3.9,0.7
FC(F)COCCl + O ⇌ OCOCC(F)F + Cl,exchange of chlorine for hydroxyl,2.8,5.5,-1.0
FCOCBr + ClCl ⇌ FCOC(Cl)Br + Cl,chlorination of a saturated carbon,-103.4,-100.9,17.7
FCOCBr + Cl ⇌ FCOCCl + Br,exchange of bromine for chlorine,6.5,6.3,-1.1
FCOCCc1ccccc1 + ClCl ⇌ FCOC(Cl)Cc1ccccc1 + Cl,chlorination of a saturated carbon,-138.2,-133.3,23.3
FCOCCc1ccccc1 + O[N+](=O)[O-] ⇌ O=[N+]([O-])c1ccccc1CCOCF + O,nitration of the aromatic ring with nitric acid,-118.4,-109.9,19.3
FCOCS + ClCl ⇌ FCOC(S)Cl + Cl,chlorination of a saturated carbon,-113.9,-112.2,19.7
FCOCS + ClCl ⇌ FC(Cl)OCS + Cl,chlorination of a saturated carbon,-124.0,-120.9,21.2
FCOCc1ccccc1 + ClCl ⇌ FC(Cl)OCc1ccccc1 + Cl,chlorination of a saturated carbon,-131.0,-127.9,22.4
FCOCc1ccccc1 + ClCl ⇌ FCOCc1cccc(Cl)c1 + Cl,chlorination of the aromatic ring,-122.4,-119.8,21.0
N#CCCOCC1CO1 + O ⇌ N#CCCOCC(O)CO,opening of the epoxide with water,-100.2,-53.6,9.4
N#CCCOCC1CO1 + C ⇌ CCC#N + COCC1CO1,exchange of groups with methane,20.8,11.5,-2.0